Bond strengths (calculated, gas phase, 298.15 K, some bonds left out, from a machine-learned potential, ±0.5 kcal/mol)

**O=[N+]([O-])C1CCC(Br)CC1**

| bond | radicals formed | bond dissociation enthalpy (kcal/mol) |
| --- | --- | --- |
| C-H | O=[N+]([O-])C1[CH]CC(Br)CC1 + [H] | 99.5 |
| C-H | O=[N+]([O-])C1CC[C](Br)CC1 + [H] | 97.8 |
| C-H | O=[N+]([O-])C1C[CH]C(Br)CC1 + [H] | 96.7 |
| C-H | O=[N+]([O-])[C]1CCC(Br)CC1 + [H] | 93.9 |
| C-Br | O=[N+]([O-])C1CC[CH]CC1 + [Br] | 71.4 |
| C-N | O=[N+][O-] + BrC1CC[CH]CC1 | 62.1 |

**O=[N+]([O-])C1CCC(C2CO2)CC1**

| bond | radicals formed | bond dissociation enthalpy (kcal/mol) |
| --- | --- | --- |
| C-H | O=[N+]([O-])C1CCC(C2[CH]O2)CC1 + [H] | 104.2 |
| C-H | O=[N+]([O-])C1CCC([C]2CO2)CC1 + [H] | 102.8 |
| C-H | O=[N+]([O-])C1C[CH]C(C2CO2)CC1 + [H] | 100.2 |
| C-H | O=[N+]([O-])C1[CH]CC(C2CO2)CC1 + [H] | 99.5 |
| C-H | O=[N+]([O-])C1CC[C](C2CO2)CC1 + [H] | 96.1 |
| C-C | O=[N+]([O-])C1CC[CH]CC1 + [CH]1CO1 | 95.9 |
| C-H | O=[N+]([O-])[C]1CCC(C2CO2)CC1 + [H] | 94.5 |
| C-N | O=[N+][O-] + [CH]1CCC(C2CO2)CC1 | 62.9 |

**O=[N+]([O-])C1CCC(CF)CC1**

| bond | radicals formed | bond dissociation enthalpy (kcal/mol) |
| --- | --- | --- |
| C-F | [CH2]C1CCC([N+](=O)[O-])CC1 + [F] | 112.8 |
| C-H | O=[N+]([O-])C1CCC([CH]F)CC1 + [H] | 100.1 |
| C-H | O=[N+]([O-])C1C[CH]C(CF)CC1 + [H] | 99.5 |
| C-H | O=[N+]([O-])C1[CH]CC(CF)CC1 + [H] | 99.4 |
| C-H | O=[N+]([O-])C1CC[C](CF)CC1 + [H] | 98.2 |
| C-C | O=[N+]([O-])C1CC[CH]CC1 + [CH2]F | 91.4 |
| C-N | O=[N+][O-] + FCC1CC[CH]CC1 | 62.7 |

**O=[N+]([O-])C1CCC(O)CC1**

| bond | radicals formed | bond dissociation enthalpy (kcal/mol) |
| --- | --- | --- |
| O-H | [O]C1CCC([N+](=O)[O-])CC1 + [H] | 106.6 |
| C-H | O=[N+]([O-])C1C[CH]C(O)CC1 + [H] | 100.0 |
| C-H | O=[N+]([O-])C1[CH]CC(O)CC1 + [H] | 99.8 |
| C-O | O=[N+]([O-])C1CC[CH]CC1 + [OH] | 95.8 |
| C-H | O=[N+]([O-])C1CC[C](O)CC1 + [H] | 94.5 |
| C-H | O=[N+]([O-])[C]1CCC(O)CC1 + [H] | 94.4 |
| C-N | O=[N+][O-] + OC1CC[CH]CC1 | 62.8 |

**OC1CCC(C(F)(F)F)CC1**

| bond | radicals formed | bond dissociation enthalpy (kcal/mol) |
| --- | --- | --- |
| C-F | OC1CCC([C](F)F)CC1 + [F] | 127.8 |
| O-H | [O]C1CCC(C(F)(F)F)CC1 + [H] | 106.2 |
| C-C | OC1CC[CH]CC1 + F[C](F)F | 101.0 |
| C-H | OC1[CH]CC(C(F)(F)F)CC1 + [H] | 100.5 |
| C-H | OC1C[CH]C(C(F)(F)F)CC1 + [H] | 99.9 |
| C-H | OC1CC[C](C(F)(F)F)CC1 + [H] | 99.7 |
| C-O | [OH] + FC(F)(F)C1CC[CH]CC1 | 95.9 |
| C-H | O[C]1CCC(C(F)(F)F)CC1 + [H] | 94.3 |